Reaction enthalpies from bond strengths, calculated (isolated molecules, 298.15 K, bond dissociation enthalpies in kJ/mol, machine-learned potential, ±2 kJ/mol)

CC(C)(C)CC(N)CC#N + N (ammonia) -> N#CCC(N)N + CC(C)(C)C (neopentane)
Broken: C-C in CC(C)(C)CC(N)CC#N 341, N-H in N (ammonia) 449
Formed: C-N in N#CCC(N)N 349, C-H in CC(C)(C)C (neopentane) 429
ΔH = 790 - 778 = 12 kJ/mol

CC(C)C(N)Cc1ccc(C#N)cc1 + F (hydrogen fluoride) -> CC(C)F + N#Cc1ccc(CCN)cc1
Broken: C-C in CC(C)C(N)Cc1ccc(C#N)cc1 336, F-H in F (hydrogen fluoride) 570
Formed: C-F in CC(C)F 482, C-H in N#Cc1ccc(CCN)cc1 385
ΔH = 906 - 867 = 39 kJ/mol

CC(C)CC(C)N + O (water) -> CC(C)CC(C)O + N (ammonia)
Broken: C-N in CC(C)CC(C)N 358, O-H in O (water) 496
Formed: C-O in CC(C)CC(C)O 398, N-H in N (ammonia) 449
ΔH = 854 - 847 = 7 kJ/mol

CC(C)CC(N)C(C)(C)C + CCl (chloromethane) -> CC(C)(C)C (neopentane) + CC(C)CC(N)Cl
Broken: C-C in CC(C)CC(N)C(C)(C)C 323, C-Cl in CCl (chloromethane) 350
Formed: C-C in CC(C)(C)C (neopentane) 366, C-Cl in CC(C)CC(N)Cl 349
ΔH = 673 - 715 = -42 kJ/mol

CC(C)CC(N)CC(=O)O + ClCl (chlorine) -> CC(C)C(Cl)C(N)CC(=O)O + Cl (hydrogen chloride)
Broken: C-H in CC(C)CC(N)CC(=O)O 419, Cl-Cl in ClCl (chlorine) 242
Formed: C-Cl in CC(C)C(Cl)C(N)CC(=O)O 362, H-Cl in Cl (hydrogen chloride) 431
ΔH = 661 - 793 = -132 kJ/mol

CC(C)CCN + ClCl (chlorine) -> CC(C)Cl + NCCCl
Broken: C-C in CC(C)CCN 365, Cl-Cl in ClCl (chlorine) 242
Formed: C-Cl in CC(C)Cl 357, C-Cl in NCCCl 360
ΔH = 607 - 717 = -110 kJ/mol

CC(C)N + C (methane) -> CCC(C)N + [H][H] (hydrogen)
Broken: C-H in CC(C)N 428, C-H in C (methane) 438
Formed: C-C in CCC(C)N 376, H-H in [H][H] (hydrogen) 435
ΔH = 866 - 811 = 55 kJ/mol

CC(N)Br + S (hydrogen sulfide) -> NC(S)Br + C (methane)
Broken: C-C in CC(N)Br 374, S-H in S (hydrogen sulfide) 380
Formed: C-S in NC(S)Br 294, C-H in C (methane) 438
ΔH = 754 - 732 = 22 kJ/mol